Acidities (computed, isolated molecules, 298.15 K, ±0.4 kcal/mol):

**CC(=O)OC(=S)CS**

ion formed: atom; deprotonation enthalpy (kcal/mol)
CC(=O)OC(=S)C[S-]: S; 334.9
[CH2-]C(=O)OC(=S)CS: C; 344.6

**CC(=O)OC(C)=S**

[CH2-]C(=O)OC(C)=S: C; 348.7